# Electron affinities of radicals (calculated, gas phase, 298.15 K, ±0.5 kcal/mol)

radical: anion, electron affinity (kcal/mol)
- [CH2]C(=O)NCC(=O)C=CCN(C)C: [CH2-]C(=O)NCC(=O)C=CCN(C)C, 35.1
- CC(C)CC(=O)N[CH]C(N)=O: CC(C)CC(=O)N[CH-]C(N)=O, 36.1
- CC(C)[CH]C(=O)NCC(N)=O: CC(C)[CH-]C(=O)NCC(N)=O, 45.4
- CC(=O)N[CH]C(=O)C=CCN(C)C: CC(=O)N[CH-]C(=O)C=CCN(C)C, 47.1
- [CH2]C(=O)CC(=O)C(=O)CCCl: [CH2-]C(=O)CC(=O)C(=O)CCCl, 64.2
- CC(=O)CC(=O)C(=O)[CH]CCl: CC(=O)CC(=O)C(=O)[CH-]CCl, 69.2
- CC(=O)[N]CC(=O)C=CCN(C)C: CC(=O)[N-]CC(=O)C=CCN(C)C, 70.4
- CC(C)CC(=O)[N]CC(N)=O: CC(C)CC(=O)[N-]CC(N)=O, 76.6
- CC(C)CC(=O)NCC([NH])=O: CC(C)CC(=O)NCC([NH-])=O, 78.7
- CC(=O)[CH]C(=O)C(=O)CCCl: CC(=O)[CH-]C(=O)C(=O)CCCl, 78.9